**Calculated bonds broken and formed (gas phase, 298.15 K, bond dissociation enthalpies in kJ/mol, ±1.8 kJ/mol)**

COCOCBr + hydrogen chloride (Cl) → ClCBr + COCO; broken C-O in COCOCBr 360.0, Cl-H in hydrogen chloride (Cl) 431.1; formed C-Cl in ClCBr 332.8, O-H in COCO 439.5; ΔH 791.1 - 772.3 = 18.8 kJ/mol

COCOCC(N)=O + hydrogen ([H][H]) → COCO + acetamide (CC(N)=O); broken O-C in COCOCC(N)=O 344.0, H-H in hydrogen ([H][H]) 435.4; formed O-H in COCO 439.5, C-H in acetamide (CC(N)=O) 412.2; ΔH 779.4 - 851.7 = -72.3 kJ/mol

COCOCN + hydrogen chloride (Cl) → COCCl + NCO; broken C-O in COCOCN 369.6, Cl-H in hydrogen chloride (Cl) 431.1; formed C-Cl in COCCl 349.0, O-H in NCO 438.2; ΔH 800.7 - 787.2 = 13.5 kJ/mol